Calculated vibrations (isolated molecules, harmonic):

COC(=O)[C@H]1[C@H]([C@H](O)c2nn[nH]n2)SCC[C@@H]1C, C10H16N4O3S

Frequencies (harmonic, cm-1): 30, 41, 42, 60, 70, 96, 103, 152, 161, 168, 200, 214, 240, 251, 266, 274, 293, 302, 335, 338, 388, 425, 462, 488, 544, 607, 629, 702, 720, 731, 746, 763, 788, 833, 872, 887, 935, 945, 963, 988, 1036, 1040, 1047, 1069, 1083, 1089, 1123, 1133, 1147, 1161, 1184, 1187, 1188, 1205, 1223, 1238, 1246, 1252, 1270, 1298, 1321, 1335, 1348, 1356, 1375, 1380, 1387, 1401, 1420, 1424, 1472, 1478, 1482, 1494, 1496, 1502, 1506, 1509, 1554, 1776, 3016, 3022, 3034, 3040, 3046, 3064, 3065, 3072, 3091, 3108, 3110, 3114, 3146, 3183, 3660, 3786
Zero-point energy: 723 kJ/mol
Entropy at 298.15 K (vibrations below 60 cm^-1 counted as 60): 575.2 J/(mol K)
Rotational constants (GHz): 0.578, 0.284, 0.218

OCC[C@H](CO)COC(F)(F)F, C6H11F3O3

Frequencies (harmonic, cm-1): 16, 30, 69, 97, 129, 158, 230, 233, 255, 280, 314, 336, 429, 441, 450, 507, 606, 626, 675, 684, 721, 767, 869, 903, 924, 946, 992, 1027, 1058, 1084, 1112, 1122, 1167, 1190, 1205, 1240, 1258, 1278, 1292, 1310, 1344, 1379, 1396, 1399, 1410, 1428, 1449, 1466, 1478, 1511, 1514, 1538, 3004, 3022, 3034, 3051, 3074, 3083, 3086, 3117, 3137, 3692, 3844
Zero-point energy: 481 kJ/mol
Entropy at 298.15 K (vibrations below 60 cm^-1 counted as 60): 465.3 J/(mol K)
Rotational constants (GHz): 1.566, 0.475, 0.435

COCCC(=O)O[C@H](C)Cc1ccccc1, C13H18O3

Frequencies (harmonic, cm-1): 22, 28, 42, 60, 80, 100, 110, 126, 163, 213, 222, 231, 251, 286, 318, 348, 402, 410, 420, 472, 506, 512, 606, 622, 628, 708, 710, 757, 829, 841, 858, 871, 897, 919, 941, 958, 986, 1004, 1019, 1028, 1042, 1050, 1065, 1089, 1111, 1132, 1164, 1171, 1174, 1186, 1199, 1204, 1235, 1247, 1248, 1274, 1302, 1322, 1336, 1360, 1368, 1394, 1398, 1414, 1424, 1468, 1479, 1482, 1488, 1496, 1500, 1511, 1512, 1529, 1534, 1633, 1654, 1801, 2989, 2997, 3035, 3039, 3045, 3063, 3072, 3073, 3092, 3120, 3140, 3144, 3148, 3168, 3172, 3185, 3194, 3206
Zero-point energy: 762 kJ/mol
Entropy at 298.15 K (vibrations below 60 cm^-1 counted as 60): 542.6 J/(mol K)
Rotational constants (GHz): 0.628, 0.464, 0.316

CN(C[P@](C)c1n[nH]cc1C(=O)O[C@H]1CCCN1)[C@H]1NCCO1, C14H24N5O3P

Frequencies (harmonic, cm-1): 14, 25, 30, 37, 41, 57, 64, 71, 99, 104, 119, 130, 142, 147, 184, 197, 210, 217, 229, 253, 256, 300, 319, 356, 394, 403, 418, 426, 480, 508, 544, 547, 562, 626, 656, 694, 702, 728, 740, 766, 774, 776, 792, 811, 817, 836, 850, 852, 854, 881, 906, 922, 936, 939, 940, 951, 955, 958, 970, 990, 1014, 1055, 1060, 1066, 1083, 1083, 1115, 1137, 1145, 1159, 1167, 1170, 1182, 1207, 1227, 1235, 1243, 1250, 1260, 1268, 1292, 1293, 1308, 1322, 1326, 1335, 1336, 1342, 1350, 1366, 1374, 1380, 1401, 1402, 1439, 1443, 1458, 1464, 1473, 1475, 1483, 1490, 1502, 1505, 1511, 1514, 1516, 1531, 1534, 1573, 1759, 2953, 2991, 3008, 3029, 3037, 3055, 3078, 3081, 3090, 3093, 3099, 3102, 3108, 3117, 3124, 3136, 3138, 3146, 3148, 3149, 3277, 3539, 3565, 3677
Zero-point energy: 1040 kJ/mol
Entropy at 298.15 K (vibrations below 60 cm^-1 counted as 60): 684.3 J/(mol K)
Rotational constants (GHz): 0.537, 0.099, 0.091

CN(C[P@](C)c1n[nH]cc1C(=O)O[C@@H]1CCCN1)[C@H]1NCCO1, C14H24N5O3P

Frequencies (harmonic, cm-1): 18, 26, 36, 49, 58, 68, 74, 84, 99, 111, 122, 138, 154, 162, 182, 190, 207, 223, 238, 255, 266, 289, 328, 358, 380, 410, 416, 432, 468, 500, 546, 557, 565, 637, 661, 705, 713, 728, 742, 753, 754, 776, 787, 817, 838, 843, 853, 867, 872, 890, 910, 923, 930, 942, 946, 950, 958, 960, 972, 992, 1011, 1051, 1064, 1074, 1081, 1087, 1116, 1124, 1148, 1149, 1168, 1182, 1183, 1209, 1226, 1236, 1248, 1250, 1261, 1266, 1284, 1300, 1314, 1317, 1324, 1330, 1339, 1341, 1351, 1359, 1373, 1375, 1396, 1403, 1428, 1448, 1463, 1466, 1468, 1481, 1489, 1490, 1504, 1505, 1507, 1509, 1513, 1530, 1535, 1565, 1765, 2941, 2947, 2992, 3013, 3037, 3052, 3072, 3078, 3086, 3096, 3098, 3104, 3118, 3121, 3134, 3135, 3143, 3152, 3153, 3158, 3274, 3513, 3566, 3674
Zero-point energy: 1041 kJ/mol
Entropy at 298.15 K (vibrations below 60 cm^-1 counted as 60): 674.3 J/(mol K)
Rotational constants (GHz): 0.316, 0.201, 0.163

CP(C)/C=C/[C@H]1C[C@@H]1c1cccs1, C11H15PS

Frequencies (harmonic, cm-1): 19, 28, 45, 68, 110, 139, 145, 195, 198, 220, 258, 272, 279, 345, 380, 424, 462, 505, 567, 611, 688, 706, 710, 722, 760, 788, 800, 834, 843, 857, 870, 889, 907, 914, 931, 936, 967, 972, 997, 1059, 1065, 1097, 1111, 1117, 1153, 1181, 1220, 1250, 1262, 1313, 1314, 1329, 1342, 1384, 1424, 1466, 1468, 1477, 1482, 1485, 1497, 1584, 1672, 3024, 3026, 3091, 3111, 3112, 3124, 3129, 3129, 3144, 3148, 3173, 3209, 3225, 3240, 3256
Zero-point energy: 600 kJ/mol
Entropy at 298.15 K (vibrations below 60 cm^-1 counted as 60): 510.4 J/(mol K)
Rotational constants (GHz): 1.778, 0.201, 0.189